**Conformers of C[C@H]([C@H](C)[C@@]1(Br)CCc2[nH]ccc2C1)[N+](=O)[O-] (calculated, gas phase, atoms numbered as in the SMILES, hydrogens last, from a machine-learned potential, ±0.4 kJ/mol)**

conformer: shape | energy above the lowest (kJ/mol)
1: C1-C2-C3-C4 -102°; C2-C3-C5-Br6 -55°; C1-C2-N15-O16 28° | 0.00
2: C1-C2-C3-C4 -55°; C2-C3-C5-Br6 -158°; C1-C2-N15-O16 51° | 0.26
3: C1-C2-C3-C4 -131°; C2-C3-C5-Br6 67°; C1-C2-N15-O16 42° | 1.20
4: C1-C2-C3-C4 -94°; C2-C3-C5-Br6 -61°; C1-C2-N15-O16 26° | 2.22
5: C1-C2-C3-C4 -56°; C2-C3-C5-Br6 81°; C1-C2-N15-O16 54° | 5.60